Bond strengths (computed, isolated molecules, 298.15 K, ±0.6 kcal/mol):

**C#Cc1ccc2cc(C3CC3)oc2c1**

bond: radicals formed | bond dissociation enthalpy (kcal/mol)
- C-H: C#Cc1ccc2cc([C]3CC3)oc2c1 + hydrogen atom ([H]) | 95.0
- C-H: C#Cc1ccc2cc(C3[CH]C3)oc2c1 + hydrogen atom ([H]) | 109.2
- C-H: C#Cc1c[c]c2cc(C3CC3)oc2c1 + hydrogen atom ([H]) | 113.6
- C-H: C#Cc1[c]cc2cc(C3CC3)oc2c1 + hydrogen atom ([H]) | 114.4
- C-H: C#Cc1[c]c2oc(C3CC3)cc2cc1 + hydrogen atom ([H]) | 116.2
- C-H: C#Cc1ccc2[c]c(C3CC3)oc2c1 + hydrogen atom ([H]) | 120.1
- C-C: C#Cc1ccc2c[c]oc2c1 + [CH]1CC1 | 122.1
- C-H: [C]#Cc1ccc2cc(C3CC3)oc2c1 + hydrogen atom ([H]) | 128.6
- C-C: [C]#C + [c]1ccc2cc(C3CC3)oc2c1 | 140.2

**C#Cc1ccc2cc(C=C)oc2c1**

- C-H: C#Cc1ccc2cc([C]=C)oc2c1 + hydrogen atom ([H]) | 103.6
- C-H: [CH]=Cc1cc2ccc(C#C)cc2o1 + hydrogen atom ([H]) | 113.0
- C-H: C#Cc1c[c]c2cc(C=C)oc2c1 + hydrogen atom ([H]) | 113.7
- C-H: C#Cc1[c]cc2cc(C=C)oc2c1 + hydrogen atom ([H]) | 114.4
- C-H: C#Cc1[c]c2oc(C=C)cc2cc1 + hydrogen atom ([H]) | 116.3
- C-H: C#Cc1ccc2[c]c(C=C)oc2c1 + hydrogen atom ([H]) | 120.4
- C-C: C#Cc1ccc2c[c]oc2c1 + vinyl radical ([CH]=C) | 126.7
- C-H: [C]#Cc1ccc2cc(C=C)oc2c1 + hydrogen atom ([H]) | 128.8
- C-C: [C]#C + C=Cc1cc2cc[c]cc2o1 | 140.1

**C#Cc1ccc2cc(C=O)oc2c1**

- C-H: C#Cc1ccc2cc([C]=O)oc2c1 + hydrogen atom ([H]) | 91.5
- C-C: C#Cc1ccc2c[c]oc2c1 + formyl radical ([CH]=O) | 105.1
- C-H: C#Cc1c[c]c2cc(C=O)oc2c1 + hydrogen atom ([H]) | 114.1
- C-H: C#Cc1[c]cc2cc(C=O)oc2c1 + hydrogen atom ([H]) | 114.7
- C-H: C#Cc1[c]c2oc(C=O)cc2cc1 + hydrogen atom ([H]) | 116.7
- C-H: C#Cc1ccc2[c]c(C=O)oc2c1 + hydrogen atom ([H]) | 121.0
- C-H: [C]#Cc1ccc2cc(C=O)oc2c1 + hydrogen atom ([H]) | 130.5
- C-C: [C]#C + O=Cc1cc2cc[c]cc2o1 | 139.8

**C#Cc1ccc2cc(CC)oc2c1**

- C-C: C#Cc1ccc2cc([CH2])oc2c1 + methyl radical ([CH3]) | 74.2
- C-H: C#Cc1ccc2cc([CH]C)oc2c1 + hydrogen atom ([H]) | 83.6
- C-H: C#Cc1ccc2cc(C[CH2])oc2c1 + hydrogen atom ([H]) | 102.3
- C-C: C#Cc1ccc2c[c]oc2c1 + ethyl radical ([CH2]C) | 112.5
- C-H: C#Cc1c[c]c2cc(CC)oc2c1 + hydrogen atom ([H]) | 113.5
- C-H: C#Cc1[c]cc2cc(CC)oc2c1 + hydrogen atom ([H]) | 114.4
- C-H: C#Cc1[c]c2oc(CC)cc2cc1 + hydrogen atom ([H]) | 116.2
- C-H: C#Cc1ccc2[c]c(CC)oc2c1 + hydrogen atom ([H]) | 120.2
- C-H: [C]#Cc1ccc2cc(CC)oc2c1 + hydrogen atom ([H]) | 128.6
- C-C: [C]#C + CCc1cc2cc[c]cc2o1 | 140.1

**C#Cc1ccc2cc(CO)oc2c1**

- C-O: C#Cc1ccc2cc([CH2])oc2c1 + hydroxyl radical ([OH]) | 76.6
- C-H: C#Cc1ccc2cc([CH]O)oc2c1 + hydrogen atom ([H]) | 79.3
- O-H: C#Cc1ccc2cc(C[O])oc2c1 + hydrogen atom ([H]) | 106.0
- C-C: C#Cc1ccc2c[c]oc2c1 + [CH2]O | 108.1
- C-H: C#Cc1c[c]c2cc(CO)oc2c1 + hydrogen atom ([H]) | 113.7
- C-H: C#Cc1[c]cc2cc(CO)oc2c1 + hydrogen atom ([H]) | 114.5
- C-H: C#Cc1[c]c2oc(CO)cc2cc1 + hydrogen atom ([H]) | 116.3
- C-H: C#Cc1ccc2[c]c(CO)oc2c1 + hydrogen atom ([H]) | 120.4
- C-H: [C]#Cc1ccc2cc(CO)oc2c1 + hydrogen atom ([H]) | 129.5
- C-C: [C]#C + OCc1cc2cc[c]cc2o1 | 140.1

**C#Cc1ccc2cc(N(C)C)oc2c1**

- C-N: C#Cc1ccc2cc([N]C)oc2c1 + methyl radical ([CH3]) | 62.3
- C-H: C#Cc1ccc2cc(N([CH2])C)oc2c1 + hydrogen atom ([H]) | 92.0
- C-N: C#Cc1ccc2c[c]oc2c1 + C[N]C | 106.8
- C-H: C#Cc1c[c]c2cc(N(C)C)oc2c1 + hydrogen atom ([H]) | 113.5
- C-H: C#Cc1[c]cc2cc(N(C)C)oc2c1 + hydrogen atom ([H]) | 114.1
- C-H: C#Cc1[c]c2oc(N(C)C)cc2cc1 + hydrogen atom ([H]) | 116.0
- C-H: C#Cc1ccc2[c]c(N(C)C)oc2c1 + hydrogen atom ([H]) | 120.7
- C-H: [C]#Cc1ccc2cc(N(C)C)oc2c1 + hydrogen atom ([H]) | 125.8
- C-C: [C]#C + CN(C)c1cc2cc[c]cc2o1 | 140.6

**C#Cc1ccc2cc(N)oc2c1**

- N-H: C#Cc1ccc2cc([NH])oc2c1 + hydrogen atom ([H]) | 79.8
- C-N: C#Cc1ccc2c[c]oc2c1 + amino radical ([NH2]) | 113.4
- C-H: C#Cc1c[c]c2cc(N)oc2c1 + hydrogen atom ([H]) | 113.6
- C-H: C#Cc1[c]cc2cc(N)oc2c1 + hydrogen atom ([H]) | 114.2
- C-H: C#Cc1[c]c2oc(N)cc2cc1 + hydrogen atom ([H]) | 116.1
- C-H: C#Cc1ccc2[c]c(N)oc2c1 + hydrogen atom ([H]) | 121.0
- C-H: [C]#Cc1ccc2cc(N)oc2c1 + hydrogen atom ([H]) | 126.6
- C-C: [C]#C + Nc1cc2cc[c]cc2o1 | 140.6

**C#Cc1ccc2cc(NC(C)=O)oc2c1**

- C-N: C#Cc1ccc2cc([NH])oc2c1 + acetyl radical (C[C]=O) | 71.8
- N-H: C#Cc1ccc2cc([N]C(C)=O)oc2c1 + hydrogen atom ([H]) | 86.5
- C-C: C#Cc1ccc2cc(N[C]=O)oc2c1 + methyl radical ([CH3]) | 89.9
- C-H: C#Cc1ccc2cc(NC([CH2])=O)oc2c1 + hydrogen atom ([H]) | 97.6
- C-H: C#Cc1c[c]c2cc(NC(C)=O)oc2c1 + hydrogen atom ([H]) | 113.8
- C-H: C#Cc1[c]cc2cc(NC(C)=O)oc2c1 + hydrogen atom ([H]) | 114.3
- C-H: C#Cc1[c]c2oc(NC(C)=O)cc2cc1 + hydrogen atom ([H]) | 116.2
- C-N: C#Cc1ccc2c[c]oc2c1 + CC([NH])=O | 118.9
- C-H: C#Cc1ccc2[c]c(NC(C)=O)oc2c1 + hydrogen atom ([H]) | 121.8
- C-H: [C]#Cc1ccc2cc(NC(C)=O)oc2c1 + hydrogen atom ([H]) | 128.0
- C-C: [C]#C + CC(=O)Nc1cc2cc[c]cc2o1 | 140.4